Bonds broken and formed, calculated (isolated molecules, 298.15 K, bond dissociation enthalpies in kcal/mol, ±0.5 kcal/mol)

C=C(C#CC)C=CF + ClCl → FC=CCl + C=C(Cl)C#CC: ΔH -12.4 kcal/mol
  broken: C-C in C=C(C#CC)C=CF 108.7, Cl-Cl in ClCl 57.8
  formed: C-Cl in FC=CCl 95.6, C-Cl in C=C(Cl)C#CC 83.3

C=C(C#CC)C=CN + O → NO + C=CC(=C)C#CC: ΔH 46.8 kcal/mol
  broken: N-C in C=C(C#CC)C=CN 104.3, O-H in O 118.6
  formed: N-O in NO 63.6, C-H in C=CC(=C)C#CC 112.5

C=C(C)C(=C)C=CF + Br → C=C(C)C(=C)C=CBr + F: ΔH -6.5 kcal/mol
  broken: C-F in C=C(C)C(=C)C=CF 123.9, Br-H in Br 87.2
  formed: C-Br in C=C(C)C(=C)C=CBr 81.3, F-H in F 136.3

C=C(C)C=CC(=C)N + CCl → C=C(C)C=CC + C=C(N)Cl: ΔH 3.5 kcal/mol
  broken: C-C in C=C(C)C=CC(=C)N 113.7, C-Cl in CCl 83.6
  formed: C-C in C=C(C)C=CC 101.8, C-Cl in C=C(N)Cl 92.0

C=C(C)C=CC1CC1 + Br → BrC1CC1 + C=CC(=C)C: ΔH 8.7 kcal/mol
  broken: C-C in C=C(C)C=CC1CC1 110.2, Br-H in Br 87.2
  formed: C-Br in BrC1CC1 77.5, C-H in C=CC(=C)C 111.2